**Calculated geometry and vibrations (gas phase, Å, at the energy minimum)**

C=C(/C=C/C(=O)OC)Oc1ccccc1, C12H12O3

27
C12H12O3
C -0.196 -2.264 -0.375
C -0.320 -0.930 -0.323
C -1.355 -0.218 -1.054
C -1.511 1.111 -1.037
C -2.597 1.726 -1.824
O -3.409 1.131 -2.491
O -2.573 3.065 -1.709
C -3.600 3.736 -2.446
O 0.487 -0.093 0.400
C 1.512 -0.680 1.120
C 2.761 -0.811 0.533
C 3.804 -1.353 1.276
C 3.591 -1.760 2.589
C 2.332 -1.621 3.163
C 1.283 -1.078 2.429
H -0.892 -2.821 -0.980
H 0.570 -2.797 0.165
H -2.032 -0.818 -1.647
H -0.864 1.759 -0.467
H -3.431 4.794 -2.284
H -3.529 3.490 -3.502
H -4.580 3.442 -2.078
H 2.903 -0.487 -0.488
H 4.783 -1.455 0.829
H 4.404 -2.179 3.164
H 2.164 -1.931 4.184
H 0.297 -0.958 2.854

Frequencies (harmonic, cm-1): 27, 28, 53, 55, 98, 118, 155, 184, 185, 232, 281, 304, 372, 406, 420, 468, 505, 545, 572, 624, 646, 706, 720, 744, 756, 770, 838, 845, 852, 892, 920, 932, 969, 984, 992, 1004, 1004, 1022, 1043, 1054, 1090, 1172, 1179, 1186, 1200, 1225, 1260, 1293, 1316, 1338, 1344, 1358, 1435, 1478, 1488, 1496, 1508, 1530, 1642, 1643, 1651, 1701, 1777, 3066, 3147, 3180, 3181, 3188, 3194, 3195, 3205, 3210, 3216, 3228, 3278
Zero-point energy: 561.8 kJ/mol
Entropy at 298.15 K (vibrations below 60 cm^-1 counted as 60): 504.4 J/(mol K)
Rotational constants (GHz): 1.856, 0.214, 0.206

C=CO[C@H](/C=C/C(=O)O)S(C)(=O)=O, C7H10O5S

23
C7H10O5S
C -2.810 -0.916 2.088
C -1.931 -1.267 1.160
O -0.926 -0.399 0.788
C 0.033 -0.903 -0.091
C 1.318 -0.157 0.033
C 1.495 0.854 0.884
C 2.769 1.591 0.994
O 2.939 2.522 1.741
O 3.734 1.127 0.175
S -0.573 -0.825 -1.809
C -0.941 0.884 -2.036
O 0.524 -1.195 -2.654
O -1.801 -1.562 -1.850
H -3.591 -1.608 2.356
H -2.765 0.046 2.575
H -1.952 -2.209 0.632
H 0.201 -1.978 0.046
H 2.113 -0.476 -0.628
H 0.712 1.187 1.546
H 4.509 1.679 0.336
H -1.658 1.190 -1.279
H -1.376 0.956 -3.030
H -0.022 1.459 -1.975

Frequencies (harmonic, cm-1): 33, 36, 49, 70, 94, 130, 145, 172, 204, 216, 232, 265, 303, 318, 377, 443, 485, 522, 566, 575, 588, 662, 692, 706, 732, 841, 868, 890, 913, 947, 956, 973, 980, 1018, 1044, 1150, 1170, 1201, 1210, 1250, 1281, 1319, 1342, 1349, 1365, 1380, 1398, 1436, 1454, 1464, 1697, 1701, 1803, 3021, 3065, 3172, 3176, 3183, 3207, 3208, 3229, 3280, 3781
Zero-point energy: 450.6 kJ/mol
Entropy at 298.15 K (vibrations below 60 cm^-1 counted as 60): 506.2 J/(mol K)
Rotational constants (GHz): 0.954, 0.446, 0.338

C=CO[C@H](/C=C\C(=O)O)S(C)(=O)=O, C7H10O5S

23
C7H10O5S
C 1.840 0.238 1.972
C 1.049 -0.823 2.112
O 0.035 -1.222 1.286
C -0.219 -0.384 0.181
C -1.069 0.787 0.559
C -0.976 2.027 0.072
C 0.067 2.480 -0.875
O 1.096 1.910 -1.143
O -0.258 3.673 -1.403
S -1.174 -1.382 -0.992
C -0.106 -2.754 -1.281
O -1.267 -0.603 -2.190
O -2.357 -1.848 -0.336
H 2.599 0.399 2.720
H 1.769 0.939 1.155
H 1.134 -1.513 2.938
H 0.692 -0.096 -0.340
H -1.865 0.548 1.253
H -1.696 2.775 0.369
H 0.456 3.906 -2.011
H 0.827 -2.391 -1.704
H -0.629 -3.382 -1.998
H 0.051 -3.282 -0.346

Frequencies (harmonic, cm-1): 26, 46, 58, 66, 115, 153, 162, 185, 204, 243, 250, 294, 320, 362, 379, 443, 505, 510, 569, 596, 610, 674, 710, 740, 782, 818, 853, 868, 893, 966, 979, 987, 990, 1012, 1055, 1086, 1177, 1189, 1226, 1236, 1277, 1331, 1346, 1352, 1358, 1389, 1450, 1454, 1459, 1466, 1680, 1703, 1792, 3065, 3114, 3169, 3174, 3183, 3187, 3211, 3219, 3271, 3771
Zero-point energy: 453.1 kJ/mol
Entropy at 298.15 K (vibrations below 60 cm^-1 counted as 60): 496.1 J/(mol K)
Rotational constants (GHz): 0.902, 0.584, 0.433